## Heats of reaction (computed, isolated molecules, 298.15 K, from a machine-learned potential, ±0.8 kcal/mol)

| reaction | heat of reaction (kcal/mol) |
| --- | --- |
| NC(Cl)C(=O)NCCc1ccccc1 + ClCl ⇌ NC(Cl)C(=O)NC(Cl)Cc1ccccc1 + Cl | -29.8 |
| NC(Cl)C(=O)NCCc1ccccc1 + C ⇌ CC(=O)NCCc1ccccc1 + NCCl | 4.0 |
| NC(Cl)C(=O)NCCc1ccccc1 + O ⇌ NC(O)C(=O)NCCc1ccccc1 + Cl | 0.0 |
| NC(Cl)C(=O)NCCc1ccccc1 + O[N+](=O)[O-] ⇌ NC(Cl)C(=O)NCCc1ccc([N+](=O)[O-])cc1 + O | -29.7 |
| NC(Cl)C(=O)NCCc1ccccc1 + ClCl ⇌ NC(Cl)C(=O)NCCc1cccc(Cl)c1 + Cl | -28.3 |
| NC(Cl)C(=O)NCCc1ccccc1 + C ⇌ CC(N)Cl + O=CNCCc1ccccc1 | 6.2 |
| NC(Cl)C(=O)NCCc1ccccc1 + O ⇌ NC(Cl)C(=O)O + NCCc1ccccc1 | 10.2 |
| NC(Cl)C(=O)NCCc1ccccc1 + ClCl ⇌ NC(Cl)C(=O)NCCc1ccc(Cl)cc1 + Cl | -28.4 |
| C=CC(O)Cc1c(NC)nc(NO)c(C(N)=O)c1[N+](=O)[O-] + C=CC=C ⇌ CNc1nc(NO)c(C(N)=O)c([N+](=O)[O-])c1CC(O)C1CC=CCC1 | -39.6 |
| C=CC(O)Cc1c(NC)nc(NO)c(C(N)=O)c1[N+](=O)[O-] + [H][H] ⇌ CCC(O)Cc1c(NC)nc(NO)c(C(N)=O)c1[N+](=O)[O-] | -30.3 |
| C=CC(O)Cc1c(NC)nc(NO)c(C(N)=O)c1[N+](=O)[O-] + BrBr ⇌ CNc1nc(NO)c(C(N)=O)c([N+](=O)[O-])c1CC(O)C(Br)CBr | -27.9 |
| C=CC(O)Cc1c(NC)nc(NO)c(C(N)=O)c1[N+](=O)[O-] + O ⇌ C=CC(O)Cc1c(NC)nc(NO)c(C(=O)O)c1[N+](=O)[O-] + N | 0.6 |
| C=CC(O)Cc1c(NC)nc(NO)c(C(N)=O)c1[N+](=O)[O-] + Br ⇌ CNc1nc(NO)c(C(N)=O)c([N+](=O)[O-])c1CC(O)C(C)Br | -20.7 |
| C=CC(O)Cc1c(NC)nc(NO)c(C(N)=O)c1[N+](=O)[O-] + O ⇌ CNc1nc(NO)c(C(N)=O)c([N+](=O)[O-])c1CC(O)CCO | -5.3 |
| C=CC(O)Cc1c(NC)nc(NO)c(C(N)=O)c1[N+](=O)[O-] + ClCl ⇌ C=CC(O)Cc1c(NCCl)nc(NO)c(C(N)=O)c1[N+](=O)[O-] + Cl | -30.0 |
| CC(=O)NCCCCS(C)(=O)=O + ClCl ⇌ CC(=O)NCCCC(Cl)S(C)(=O)=O + Cl | -28.6 |
| CC(=O)NCCCCS(C)(=O)=O + ClCl ⇌ CC(=O)NCCC(Cl)CS(C)(=O)=O + Cl | -29.1 |
| CC(=O)NCCCCS(C)(=O)=O + C ⇌ CCCCS(C)(=O)=O + CNC(C)=O | 6.6 |
| CC(=O)NCCCCS(C)(=O)=O + C ⇌ CC + CS(=O)(=O)CCCCNC=O | 10.0 |
| CC(=O)NCCCCS(C)(=O)=O + O ⇌ CC(=O)O + CS(=O)(=O)CCCCN | 7.4 |
| CN(C)c1ccc(C(=O)O)nn1 + CN ⇌ CNC(=O)c1ccc(N(C)C)nn1 + O | -9.1 |
| CN(C)c1ccc(C(=O)O)nn1 + O[N+](=O)[O-] ⇌ CN(C)c1cc([N+](=O)[O-])c(C(=O)O)nn1 + O | -18.9 |
| CN(C)c1ccc(C(=O)O)nn1 ⇌ CN(C)c1cccnn1 + O=C=O | -1.6 |
| CN(C)c1ccc(C(=O)O)nn1 + ClCl ⇌ CN(C)c1cc(Cl)c(C(=O)O)nn1 + Cl | -23.9 |
| CN(C)c1ccc(C(=O)O)nn1 + ClCl ⇌ CN(C)c1nnc(C(=O)O)cc1Cl + Cl | -23.8 |
| CN(C)c1ccc(C(=O)O)nn1 + O[N+](=O)[O-] ⇌ CN(C)c1nnc(C(=O)O)cc1[N+](=O)[O-] + O | -20.4 |
| CN(C)c1ccc(C(=O)O)nn1 + CO ⇌ COC(=O)c1ccc(N(C)C)nn1 + O | -1.1 |
| CN(C)c1ccc(C(=O)O)nn1 + ClCl ⇌ CN(CCl)c1ccc(C(=O)O)nn1 + Cl | -31.0 |
| CC(CCc1ccccc1)C(C)(C)C + C ⇌ CC(C)C + CC(C)CCc1ccccc1 | 2.0 |
| CC(CCc1ccccc1)C(C)(C)C + ClCl ⇌ CC(C(Cl)Cc1ccccc1)C(C)(C)C + Cl | -30.4 |
| CC(CCc1ccccc1)C(C)(C)C + C ⇌ CCC(C)(C)C + CCCc1ccccc1 | 2.0 |
| CC(CCc1ccccc1)C(C)(C)C + ClCl ⇌ CC(CCc1cccc(Cl)c1)C(C)(C)C + Cl | -29.8 |
| CC(CCc1ccccc1)C(C)(C)C + ClCl ⇌ CC(CCc1ccc(Cl)cc1)C(C)(C)C + Cl | -29.6 |
| CC(CCc1ccccc1)C(C)(C)C + O[N+](=O)[O-] ⇌ CC(CCc1ccccc1[N+](=O)[O-])C(C)(C)C + O | -28.7 |
| CC(CCc1ccccc1)C(C)(C)C + ClCl ⇌ CC(CCc1ccccc1)C(C)(C)CCl + Cl | -29.0 |
| CC(CCc1ccccc1)C(C)(C)C + O[N+](=O)[O-] ⇌ CC(CCc1cccc([N+](=O)[O-])c1)C(C)(C)C + O | -30.8 |
| CN=C(F)COC(F)(F)F + C ⇌ CN=C(C)F + COC(F)(F)F | -1.3 |
| CN=C(F)COC(F)(F)F + C ⇌ CCOC(F)(F)F + CN=CF | 3.3 |
| CN=C(F)COC(F)(F)F + ClCl ⇌ FC(COC(F)(F)F)=NCCl + Cl | -25.8 |
| CN=C(F)COC(F)(F)F + [H][H] ⇌ CNC(F)COC(F)(F)F | -23.2 |
| CN=C(F)COC(F)(F)F + ClCl ⇌ CN=C(F)C(Cl)OC(F)(F)F + Cl | -25.7 |
| O=C(O)COCCc1ccccc1 + C ⇌ CC(=O)O + COCCc1ccccc1 | 2.8 |
| O=C(O)COCCc1ccccc1 + O[N+](=O)[O-] ⇌ O=C(O)COCCc1ccccc1[N+](=O)[O-] + O | -27.8 |
| O=C(O)COCCc1ccccc1 + ClCl ⇌ O=C(O)COCC(Cl)c1ccccc1 + Cl | -27.7 |
| O=C(O)COCCc1ccccc1 + CN ⇌ CNC(=O)COCCc1ccccc1 + O | -11.1 |
| O=C(O)COCCc1ccccc1 + ClCl ⇌ O=C(O)COC(Cl)Cc1ccccc1 + Cl | -33.7 |
| O=C(O)COCCc1ccccc1 ⇌ COCCc1ccccc1 + O=C=O | -6.3 |
| O=C(O)COCCc1ccccc1 + O[N+](=O)[O-] ⇌ O=C(O)COCCc1ccc([N+](=O)[O-])cc1 + O | -30.2 |
| O=C(O)COCCc1ccccc1 + C ⇌ CCc1ccccc1 + COCC(=O)O | 7.0 |
| N#Cc1cncnc1N + O[N+](=O)[O-] ⇌ N#Cc1c(N)ncnc1[N+](=O)[O-] + O | -22.2 |
| N#Cc1cncnc1N + O[N+](=O)[O-] ⇌ N#Cc1cnc([N+](=O)[O-])nc1N + O | -23.3 |
| N#Cc1cncnc1N + O ⇌ NC(=O)c1cncnc1N | -20.8 |
| N#Cc1cncnc1N + ClCl ⇌ N#Cc1cnc(Cl)nc1N + Cl | -29.7 |
| N#Cc1cncnc1N + ClCl ⇌ N#Cc1c(N)ncnc1Cl + Cl | -29.5 |
| N#Cc1cncnc1N + C ⇌ C#N + Cc1cncnc1N | 8.4 |